**Acidities of CC(C[N+](=O)[O-])c1ccccc1, computed (gas phase, 298.15 K, machine-learned potential, ±0.02 eV)**

{"ion_formed": "CC([CH-][N+](=O)[O-])c1ccccc1", "atom": "C", "deprotonation_enthalpy_ev": 15.297}